Computed proton affinities (gas phase, 298.15 K, ±2 kJ/mol)

CSSCCF:

ion formed	atom	proton affinity (kJ/mol)
C[SH+]SCCF	S	816
CS[SH+]CCF	S	798

NC(=O)c1cccc(S(=O)(=O)NC[N+](=O)[O-])c1:

ion formed	atom	proton affinity (kJ/mol)
NC(=[OH+])c1cccc(S(=O)(=O)NC[N+](=O)[O-])c1	O	894
NC(=O)c1cccc(S(=O)(=[OH+])NC[N+](=O)[O-])c1	O	799

CC(=O)c1ncncn1:

ion formed	atom	proton affinity (kJ/mol)
CC(=O)c1ncnc[nH+]1	N	870
CC(=O)c1nc[nH+]cn1	N	835
CC(=[OH+])c1ncncn1	O	830

CCC(N)C(=O)OCC#N:

ion formed	atom	proton affinity (kJ/mol)
CCC([NH3+])C(=O)OCC#N	N	900